Tautomeric equilibria (computed, gas phase, 298.15 K, ±0.5 kcal/mol)

tautomer A: tautomer B, ΔH (A to B) (kcal/mol), ΔG (A to B) (kcal/mol), B at equilibrium (%)
COC(=O)CCC(C)NC(C)=O: C=C(O)NC(C)CCC(=O)OC, 26.5, 27.5, <1
COC(=O)CCC(C)NC(C)=O: COC(O)=CCC(C)N=C(C)O, 36.1, 37.4, <1
COC(=O)CCC(C)NC(C)=O: COC(O)=CCC(C)NC(C)=O, 25.4, 26.0, <1
COC(=O)CCC(C)NC(C)=O: COC(=O)CCC(C)N=C(C)O, 12.1, 13.4, <1